# Conformers, calculated (isolated molecules, atoms numbered as in the SMILES, hydrogens last, from a machine-learned potential, ±0.1 kcal/mol)

## C=CO[C@H](C=C)c1ccc(C)cc1

conformer	shape	relative energy (kcal/mol)
1	C1-C2-O3-C4 -3°; C2-O3-C4-C5 -162°; O3-C4-C5-C6 -130°; O3-C4-C7-C8 36°	0.00
2	C1-C2-O3-C4 -3°; C2-O3-C4-C5 -165°; O3-C4-C5-C6 0°; O3-C4-C7-C8 -142°	0.20
3	C1-C2-O3-C4 1°; C2-O3-C4-C5 -78°; O3-C4-C5-C6 131°; O3-C4-C7-C8 -150°	1.10
4	C1-C2-O3-C4 -178°; C2-O3-C4-C5 -173°; O3-C4-C5-C6 -1°; O3-C4-C7-C8 49°	1.35
5	C1-C2-O3-C4 172°; C2-O3-C4-C5 -173°; O3-C4-C5-C6 -1°; O3-C4-C7-C8 -134°	1.40

## NN[C@H]1N[C@H]2C[C@H](/N=C/n3ccnc3)[C@H]2[C@H]1O

conformer	shape	relative energy (kcal/mol)
1	H18-N1-N2-C3 -83°; N1-N2-C3-N4 71°; C6-C7-N8-C9 132°; N8-C9-N10-C11 0°; C15-C16-O17-H33 175°	0.00
2	H18-N1-N2-C3 -77°; N1-N2-C3-N4 169°; C6-C7-N8-C9 141°; N8-C9-N10-C11 180°; C15-C16-O17-H33 126°	0.04
3	H18-N1-N2-C3 -90°; N1-N2-C3-N4 155°; C6-C7-N8-C9 130°; N8-C9-N10-C11 0°; C15-C16-O17-H33 136°	0.19
4	H18-N1-N2-C3 85°; N1-N2-C3-N4 -56°; C6-C7-N8-C9 136°; N8-C9-N10-C11 0°; C15-C16-O17-H33 131°	0.28
5	H18-N1-N2-C3 85°; N1-N2-C3-N4 -55°; C6-C7-N8-C9 143°; N8-C9-N10-C11 1°; C15-C16-O17-H33 129°	0.31

## NN[C@H]1N[C@H]2C[C@H](/N=C\n3ccnc3)[C@H]2[C@H]1O

conformer	shape	relative energy (kcal/mol)
1	H18-N1-N2-C3 70°; N1-N2-C3-N4 -52°; C6-C7-N8-C9 -180°; N8-C9-N10-C11 -1°; C15-C16-O17-H33 126°	0.00
2	H18-N1-N2-C3 -84°; N1-N2-C3-N4 -29°; C6-C7-N8-C9 180°; N8-C9-N10-C11 2°; C15-C16-O17-H33 155°; hydrogen bond N1-H···N4 2.21 Å	0.15
3	H18-N1-N2-C3 -33°; N1-N2-C3-N4 165°; C6-C7-N8-C9 -177°; N8-C9-N10-C11 -5°; C15-C16-O17-H33 136°	0.57
4	H18-N1-N2-C3 33°; N1-N2-C3-N4 77°; C6-C7-N8-C9 87°; N8-C9-N10-C11 -6°; C15-C16-O17-H33 -63°	0.75
5	H18-N1-N2-C3 -94°; N1-N2-C3-N4 57°; C6-C7-N8-C9 -178°; N8-C9-N10-C11 176°; C15-C16-O17-H33 64°	1.49

## NN[C@H]1N[C@H]2C[C@H](/N=C\n3ccnc3)[C@H]2[C@@H]1O

conformer	shape	relative energy (kcal/mol)
1	H18-N1-N2-C3 -167°; N1-N2-C3-N4 -51°; C6-C7-N8-C9 165°; N8-C9-N10-C11 -156°; C15-C16-O17-H33 179°	0.00
2	H18-N1-N2-C3 -140°; N1-N2-C3-N4 -163°; C6-C7-N8-C9 165°; N8-C9-N10-C11 28°; C15-C16-O17-H33 -160°	0.32
3	H18-N1-N2-C3 -38°; N1-N2-C3-N4 64°; C6-C7-N8-C9 163°; N8-C9-N10-C11 -154°; C15-C16-O17-H33 -174°	0.77
4	H18-N1-N2-C3 25°; N1-N2-C3-N4 -179°; C6-C7-N8-C9 80°; N8-C9-N10-C11 0°; C15-C16-O17-H33 66°	1.62
5	H18-N1-N2-C3 25°; N1-N2-C3-N4 -179°; C6-C7-N8-C9 99°; N8-C9-N10-C11 160°; C15-C16-O17-H33 65°	1.83

## COc1ccc([C@H](CBr)C(=O)O)cc1

conformer	shape	relative energy (kcal/mol)
1	C1-O2-C3-C4 -179°; C5-C6-C7-C8 -110°; C6-C7-C8-Br9 173°; C6-C7-C10-O11 83°; C7-C10-O12-H23 177°	0.00
2	C1-O2-C3-C4 179°; C5-C6-C7-C8 65°; C6-C7-C8-Br9 172°; C6-C7-C10-O11 84°; C7-C10-O12-H23 177°	0.04
3	C1-O2-C3-C4 180°; C5-C6-C7-C8 -116°; C6-C7-C8-Br9 65°; C6-C7-C10-O11 96°; C7-C10-O12-H23 177°	0.76
4	C1-O2-C3-C4 -1°; C5-C6-C7-C8 -119°; C6-C7-C8-Br9 176°; C6-C7-C10-O11 -98°; C7-C10-O12-H23 -179°	1.20
5	C1-O2-C3-C4 -179°; C5-C6-C7-C8 -117°; C6-C7-C8-Br9 176°; C6-C7-C10-O11 -98°; C7-C10-O12-H23 -179°	1.31

## C=C[C@H](C#N)OC/C=C/OC(F)(F)F

conformer	shape	relative energy (kcal/mol)
1	C1-C2-C3-C4 -3°; C2-C3-O6-C7 -176°; C3-O6-C7-C8 64°; O6-C7-C8-C9 -118°; C8-C9-O10-C11 -179°	0.00
2	C1-C2-C3-C4 -115°; C2-C3-O6-C7 177°; C3-O6-C7-C8 62°; O6-C7-C8-C9 -115°; C8-C9-O10-C11 -170°	0.32
3	C1-C2-C3-C4 0°; C2-C3-O6-C7 66°; C3-O6-C7-C8 -174°; O6-C7-C8-C9 -116°; C8-C9-O10-C11 -177°	0.94
4	C1-C2-C3-C4 -2°; C2-C3-O6-C7 -170°; C3-O6-C7-C8 176°; O6-C7-C8-C9 117°; C8-C9-O10-C11 -174°	0.98
5	C1-C2-C3-C4 -3°; C2-C3-O6-C7 -170°; C3-O6-C7-C8 -179°; O6-C7-C8-C9 -117°; C8-C9-O10-C11 -175°	1.12